Reaction energies (calculated, isolated molecules, 298.15 K, from a machine-learned potential, ±0.6 kcal/mol)

reaction,reaction enthalpy (kcal/mol),Gibbs energy of reaction (kcal/mol)
CC(=S)OCC(=O)O + CCOC ⇌ COCCC(=S)OCC(=O)O + C,-4.1,-0.4
CCCCOC(=S)CCOC ⇌ COCCC(=S)OCC1CC1 + [H][H],37.2,29.2
CCOC(=S)CCOC + CCl ⇌ COCCC(=S)OCCCl + C,-3.4,-1.1
COCC(Cl)OC(=S)CCCl + Cl ⇌ COCCOC(=S)CCCl + ClCl,28.8,28.4
COCC(Cl)OC(=S)CCl + Cl ⇌ COCCOC(=S)CCl + ClCl,28.7,27.9
CC[SiH3] + COCCOC=S ⇌ COCCOC(=S)C[SiH3] + C,-11.2,-8.9